# Enthalpies of homolysis (computed, gas phase, 298.15 K, machine-learned potential, ±2 kJ/mol)

## CS(=O)(=O)CNC(=O)CS(C)(=O)=O

{"bond": "C-S", "radicals_formed": "C[S](=O)=O + [CH2]NC(=O)CS(C)(=O)=O", "enthalpy_of_homolysis_kj_per_mol": 277.1}
{"bond": "C-S", "radicals_formed": "[CH2]C(=O)NCS(C)(=O)=O + C[S](=O)=O", "enthalpy_of_homolysis_kj_per_mol": 290.2}
{"bond": "C-S", "radicals_formed": "[CH3] + CS(=O)(=O)CC(=O)NC[S](=O)=O", "enthalpy_of_homolysis_kj_per_mol": 300.3}
{"bond": "C-S", "radicals_formed": "CS(=O)(=O)CNC(=O)C[S](=O)=O + [CH3]", "enthalpy_of_homolysis_kj_per_mol": 322.1}
{"bond": "C-C", "radicals_formed": "CS(=O)(=O)CN[C]=O + [CH2]S(C)(=O)=O", "enthalpy_of_homolysis_kj_per_mol": 392.2}
{"bond": "C-H", "radicals_formed": "CS(=O)(=O)[CH]NC(=O)CS(C)(=O)=O + [H]", "enthalpy_of_homolysis_kj_per_mol": 406.0}
{"bond": "C-H", "radicals_formed": "CS(=O)(=O)[CH]C(=O)NCS(C)(=O)=O + [H]", "enthalpy_of_homolysis_kj_per_mol": 419.1}
{"bond": "C-N", "radicals_formed": "[CH2]S(C)(=O)=O + CS(=O)(=O)CC([NH])=O", "enthalpy_of_homolysis_kj_per_mol": 429.9}
{"bond": "C-N", "radicals_formed": "CS(=O)(=O)C[NH] + CS(=O)(=O)C[C]=O", "enthalpy_of_homolysis_kj_per_mol": 433.2}
{"bond": "C-H", "radicals_formed": "[CH2]S(=O)(=O)CNC(=O)CS(C)(=O)=O + [H]", "enthalpy_of_homolysis_kj_per_mol": 436.7}
{"bond": "C-H", "radicals_formed": "[CH2]S(=O)(=O)CC(=O)NCS(C)(=O)=O + [H]", "enthalpy_of_homolysis_kj_per_mol": 438.7}
{"bond": "N-H", "radicals_formed": "CS(=O)(=O)C[N]C(=O)CS(C)(=O)=O + [H]", "enthalpy_of_homolysis_kj_per_mol": 463.3}

## CS(=O)(=O)[SiH2]OCc1ccc(N)cc1

{"bond": "C-S", "radicals_formed": "[CH3] + Nc1ccc(CO[SiH2][S](=O)=O)cc1", "enthalpy_of_homolysis_kj_per_mol": 263.6}
{"bond": "S-Si", "radicals_formed": "C[S](=O)=O + Nc1ccc(CO[SiH2])cc1", "enthalpy_of_homolysis_kj_per_mol": 289.3}
{"bond": "C-O", "radicals_formed": "CS(=O)(=O)[SiH2][O] + [CH2]c1ccc(N)cc1", "enthalpy_of_homolysis_kj_per_mol": 342.4}
{"bond": "C-H", "radicals_formed": "CS(=O)(=O)[SiH2]O[CH]c1ccc(N)cc1 + [H]", "enthalpy_of_homolysis_kj_per_mol": 363.2}
{"bond": "N-H", "radicals_formed": "CS(=O)(=O)[SiH2]OCc1ccc([NH])cc1 + [H]", "enthalpy_of_homolysis_kj_per_mol": 384.0}
{"bond": "Si-H", "radicals_formed": "CS(=O)(=O)[SiH]OCc1ccc(N)cc1 + [H]", "enthalpy_of_homolysis_kj_per_mol": 384.5}
{"bond": "C-H", "radicals_formed": "[CH2]S(=O)(=O)[SiH2]OCc1ccc(N)cc1 + [H]", "enthalpy_of_homolysis_kj_per_mol": 436.6}
{"bond": "C-C", "radicals_formed": "[CH2]O[SiH2]S(C)(=O)=O + Nc1cc[c]cc1", "enthalpy_of_homolysis_kj_per_mol": 437.9}
{"bond": "C-N", "radicals_formed": "CS(=O)(=O)[SiH2]OCc1cc[c]cc1 + [NH2]", "enthalpy_of_homolysis_kj_per_mol": 439.3}
{"bond": "C-H", "radicals_formed": "CS(=O)(=O)[SiH2]OCc1[c]cc(N)cc1 + [H]", "enthalpy_of_homolysis_kj_per_mol": 471.8}
{"bond": "C-H", "radicals_formed": "CS(=O)(=O)[SiH2]OCc1c[c]c(N)cc1 + [H]", "enthalpy_of_homolysis_kj_per_mol": 474.3}
{"bond": "O-Si", "radicals_formed": "CS(=O)(=O)[SiH2] + Nc1ccc(C[O])cc1", "enthalpy_of_homolysis_kj_per_mol": 494.9}